Acidities (computed, gas phase, 298.15 K, ±0.02 eV)

O=CC1Cc2ccccc2S1:

{"ion_formed": "O=C[C-]1Cc2ccccc2S1", "atom": "C", "deprotonation_enthalpy_ev": 15.295}

O=CC1SCC1(O)NO:

{"ion_formed": "O=CC1SCC1([O-])NO", "atom": "O", "deprotonation_enthalpy_ev": 14.729}
{"ion_formed": "O=C[C-]1SCC1(O)NO", "atom": "C", "deprotonation_enthalpy_ev": 14.924}